Conformers (calculated, gas phase, atoms numbered as in the SMILES, hydrogens last, from a machine-learned potential, ±0.1 kcal/mol)

**C#C/C=C\[C@@H](OC=C)[C@@H]1CO1**

conformer	shape	energy above the lowest (kcal/mol)
1	C3-C4-C5-O6 141°; C4-C5-O6-C7 -79°; C5-O6-C7-C8 3°; C4-C5-C9-C10 -100°	0.00
2	C3-C4-C5-O6 134°; C4-C5-O6-C7 -77°; C5-O6-C7-C8 -1°; C4-C5-C9-C10 145°	0.10
3	C3-C4-C5-O6 127°; C4-C5-O6-C7 -71°; C5-O6-C7-C8 171°; C4-C5-C9-C10 38°	0.89
4	C3-C4-C5-O6 154°; C4-C5-O6-C7 -158°; C5-O6-C7-C8 -177°; C4-C5-C9-C10 -99°	0.92
5	C3-C4-C5-O6 152°; C4-C5-O6-C7 -148°; C5-O6-C7-C8 -11°; C4-C5-C9-C10 -91°	1.36

**C#C/C=C\[C@@H](OC=C)[C@H]1CO1**

conformer	shape	energy above the lowest (kcal/mol)
1	C3-C4-C5-O6 136°; C4-C5-O6-C7 -76°; C5-O6-C7-C8 -1°; C4-C5-C9-C10 -137°	0.00
2	C3-C4-C5-O6 134°; C4-C5-O6-C7 -155°; C5-O6-C7-C8 -7°; C4-C5-C9-C10 -126°	0.87
3	C3-C4-C5-O6 132°; C4-C5-O6-C7 -72°; C5-O6-C7-C8 168°; C4-C5-C9-C10 86°	1.24
4	C3-C4-C5-O6 118°; C4-C5-O6-C7 -69°; C5-O6-C7-C8 170°; C4-C5-C9-C10 -132°	1.40
5	C3-C4-C5-O6 132°; C4-C5-O6-C7 -151°; C5-O6-C7-C8 -167°; C4-C5-C9-C10 -130°	2.17

**C#C/C=C/[C@@H](OC=C)OC(C)=O**

conformer	shape	energy above the lowest (kcal/mol)
1	C3-C4-C5-O6 9°; C4-C5-O6-C7 -161°; C5-O6-C7-C8 -167°; C4-C5-O9-C10 143°; C5-O9-C10-C11 177°	0.00
2	C3-C4-C5-O6 -125°; C4-C5-O6-C7 -164°; C5-O6-C7-C8 2°; C4-C5-O9-C10 114°; C5-O9-C10-C11 177°	0.07
3	C3-C4-C5-O6 140°; C4-C5-O6-C7 -169°; C5-O6-C7-C8 -169°; C4-C5-O9-C10 89°; C5-O9-C10-C11 -179°	0.53
4	C3-C4-C5-O6 -130°; C4-C5-O6-C7 59°; C5-O6-C7-C8 173°; C4-C5-O9-C10 154°; C5-O9-C10-C11 176°	1.05
5	C3-C4-C5-O6 17°; C4-C5-O6-C7 65°; C5-O6-C7-C8 -180°; C4-C5-O9-C10 152°; C5-O9-C10-C11 176°	1.25

**C#C/C=C/[C@@H](OC=C)[S@@](C)=O**

conformer	shape	energy above the lowest (kcal/mol)
1	C3-C4-C5-O6 4°; C4-C5-O6-C7 -157°; C5-O6-C7-C8 -7°; C4-C5-S9-C10 -59°	0.00
2	C3-C4-C5-O6 1°; C4-C5-O6-C7 -88°; C5-O6-C7-C8 10°; C4-C5-S9-C10 -62°	0.06
3	C3-C4-C5-O6 167°; C4-C5-O6-C7 -78°; C5-O6-C7-C8 4°; C4-C5-S9-C10 -55°	0.30
4	C3-C4-C5-O6 163°; C4-C5-O6-C7 -157°; C5-O6-C7-C8 -5°; C4-C5-S9-C10 -50°	0.49
5	C3-C4-C5-O6 0°; C4-C5-O6-C7 -87°; C5-O6-C7-C8 173°; C4-C5-S9-C10 -62°	1.18

**C#C/C=C/[C@@H](OC=C)[S@](C)=O**

conformer	shape	energy above the lowest (kcal/mol)
1	C3-C4-C5-O6 -2°; C4-C5-O6-C7 -161°; C5-O6-C7-C8 177°; C4-C5-S9-C10 -75°	0.00
2	C3-C4-C5-O6 161°; C4-C5-O6-C7 -76°; C5-O6-C7-C8 2°; C4-C5-S9-C10 175°	0.91
3	C3-C4-C5-O6 -2°; C4-C5-O6-C7 -87°; C5-O6-C7-C8 -179°; C4-C5-S9-C10 170°	1.67
4	C3-C4-C5-O6 128°; C4-C5-O6-C7 -161°; C5-O6-C7-C8 -3°; C4-C5-S9-C10 72°	1.87
5	C3-C4-C5-O6 11°; C4-C5-O6-C7 66°; C5-O6-C7-C8 172°; C4-C5-S9-C10 172°	2.07

**C#C/C=C\[C@@H](OC=C)[S@@](C)=O**

conformer	shape	energy above the lowest (kcal/mol)
1	C3-C4-C5-O6 146°; C4-C5-O6-C7 -81°; C5-O6-C7-C8 3°; C4-C5-S9-C10 -59°	0.00
2	C3-C4-C5-O6 136°; C4-C5-O6-C7 -80°; C5-O6-C7-C8 0°; C4-C5-S9-C10 -171°	0.37
3	C3-C4-C5-O6 138°; C4-C5-O6-C7 -157°; C5-O6-C7-C8 172°; C4-C5-S9-C10 71°	0.48
4	C3-C4-C5-O6 149°; C4-C5-O6-C7 -156°; C5-O6-C7-C8 -5°; C4-C5-S9-C10 -54°	0.67
5	C3-C4-C5-O6 -11°; C4-C5-O6-C7 -82°; C5-O6-C7-C8 4°; C4-C5-S9-C10 -63°	0.87